Bond strengths (computed, isolated molecules, 298.15 K, ±2 kJ/mol)

N#CCCOS(=O)(=O)c1ccccc1

bond: radicals formed; bond dissociation enthalpy (kJ/mol)
O-S: N#CCC[O] + O=[S](=O)c1ccccc1; 335
C-C: [CH2]C#N + [CH2]OS(=O)(=O)c1ccccc1; 348
C-O: [CH2]CC#N + [O]S(=O)(=O)c1ccccc1; 371
C-S: N#CCCO[S](=O)=O + [c]1ccccc1; 376
C-H: N#C[CH]COS(=O)(=O)c1ccccc1 + [H]; 398
C-H: N#CC[CH]OS(=O)(=O)c1ccccc1 + [H]; 415
C-H: N#CCCOS(=O)(=O)c1cc[c]cc1 + [H]; 473
C-H: N#CCCOS(=O)(=O)c1c[c]ccc1 + [H]; 476
C-H: N#CCCOS(=O)(=O)c1[c]cccc1 + [H]; 481
C-C: [C]#N + [CH2]COS(=O)(=O)c1ccccc1; 504

N#CCOS(=O)(=O)c1ccccc1

C-O: [CH2]C#N + [O]S(=O)(=O)c1ccccc1; 314
O-S: N#CC[O] + O=[S](=O)c1ccccc1; 334
C-S: N#CCO[S](=O)=O + [c]1ccccc1; 379
C-H: N#C[CH]OS(=O)(=O)c1ccccc1 + [H]; 385
C-H: N#CCOS(=O)(=O)c1cc[c]cc1 + [H]; 474
C-H: N#CCOS(=O)(=O)c1c[c]ccc1 + [H]; 475
C-C: [C]#N + [CH2]OS(=O)(=O)c1ccccc1; 480
C-H: N#CCOS(=O)(=O)c1[c]cccc1 + [H]; 481

NCCOS(=O)(=O)c1ccccc1

O-S: NCC[O] + O=[S](=O)c1ccccc1; 338
C-C: [CH2]N + [CH2]OS(=O)(=O)c1ccccc1; 355
C-S: NCCO[S](=O)=O + [c]1ccccc1; 365
C-N: [NH2] + [CH2]COS(=O)(=O)c1ccccc1; 366
C-O: [CH2]CN + [O]S(=O)(=O)c1ccccc1; 378
C-H: N[CH]COS(=O)(=O)c1ccccc1 + [H]; 382
C-H: NC[CH]OS(=O)(=O)c1ccccc1 + [H]; 415
N-H: [NH]CCOS(=O)(=O)c1ccccc1 + [H]; 424
C-H: NCCOS(=O)(=O)c1cc[c]cc1 + [H]; 473
C-H: NCCOS(=O)(=O)c1c[c]ccc1 + [H]; 474
C-H: NCCOS(=O)(=O)c1[c]cccc1 + [H]; 480

O=CCOS(=O)(=O)c1ccccc1

C-O: [CH2]C=O + [O]S(=O)(=O)c1ccccc1; 329
O-S: [O]CC=O + O=[S](=O)c1ccccc1; 333
C-C: [CH]=O + [CH2]OS(=O)(=O)c1ccccc1; 341
C-S: O=CCO[S](=O)=O + [c]1ccccc1; 369
C-H: O=C[CH]OS(=O)(=O)c1ccccc1 + [H]; 373
C-H: O=[C]COS(=O)(=O)c1ccccc1 + [H]; 378
C-H: O=CCOS(=O)(=O)c1cc[c]cc1 + [H]; 474
C-H: O=CCOS(=O)(=O)c1c[c]ccc1 + [H]; 475
C-H: O=CCOS(=O)(=O)c1[c]cccc1 + [H]; 481

O=S(=O)(OCB(O)O)c1ccccc1

O-S: O=[S](=O)c1ccccc1 + [O]CB(O)O; 329
C-O: [O]S(=O)(=O)c1ccccc1 + [CH2]B(O)O; 354
C-S: O=[S](=O)OCB(O)O + [c]1ccccc1; 374
C-H: O=S(=O)(O[CH]B(O)O)c1ccccc1 + [H]; 391
C-B: [CH2]OS(=O)(=O)c1ccccc1 + O[B]O; 439
C-H: O=S(=O)(OCB(O)O)c1cc[c]cc1 + [H]; 474
C-H: O=S(=O)(OCB(O)O)c1c[c]ccc1 + [H]; 475
C-H: O=S(=O)(OCB(O)O)c1[c]cccc1 + [H]; 481
O-H: [O]B(O)COS(=O)(=O)c1ccccc1 + [H]; 500
B-O: O=S(=O)(OC[B]O)c1ccccc1 + [OH]; 637

O=S(=O)(OCBr)c1ccccc1

C-Br: [CH2]OS(=O)(=O)c1ccccc1 + [Br]; 288
O-S: O=[S](=O)c1ccccc1 + [O]CBr; 319
C-O: [O]S(=O)(=O)c1ccccc1 + [CH2]Br; 358
C-S: O=[S](=O)OCBr + [c]1ccccc1; 374
C-H: O=S(=O)(O[CH]Br)c1ccccc1 + [H]; 415
C-H: O=S(=O)(OCBr)c1cc[c]cc1 + [H]; 473
C-H: O=S(=O)(OCBr)c1c[c]ccc1 + [H]; 475
C-H: O=S(=O)(OCBr)c1[c]cccc1 + [H]; 481

O=S(=O)(OCC1CCC1)c1ccccc1

O-S: O=[S](=O)c1ccccc1 + [O]CC1CCC1; 338
C-S: O=[S](=O)OCC1CCC1 + [c]1ccccc1; 372
C-O: [O]S(=O)(=O)c1ccccc1 + [CH2]C1CCC1; 372
C-C: [CH2]OS(=O)(=O)c1ccccc1 + [CH]1CCC1; 387
C-H: O=S(=O)(O[CH]C1CCC1)c1ccccc1 + [H]; 407
C-H: O=S(=O)(OC[C]1CCC1)c1ccccc1 + [H]; 415
C-H: O=S(=O)(OCC1C[CH]C1)c1ccccc1 + [H]; 418
C-H: O=S(=O)(OCC1[CH]CC1)c1ccccc1 + [H]; 420
C-H: O=S(=O)(OCC1CCC1)c1cc[c]cc1 + [H]; 473
C-H: O=S(=O)(OCC1CCC1)c1c[c]ccc1 + [H]; 474
C-H: O=S(=O)(OCC1CCC1)c1[c]cccc1 + [H]; 480

O=S(=O)(OCCF)c1ccccc1

O-S: O=[S](=O)c1ccccc1 + [O]CCF; 337
C-O: [O]S(=O)(=O)c1ccccc1 + [CH2]CF; 369
C-S: O=[S](=O)OCCF + [c]1ccccc1; 371
C-C: [CH2]OS(=O)(=O)c1ccccc1 + [CH2]F; 384
C-H: O=S(=O)(O[CH]CF)c1ccccc1 + [H]; 413
C-H: O=S(=O)(OC[CH]F)c1ccccc1 + [H]; 418
C-F: [CH2]COS(=O)(=O)c1ccccc1 + [F]; 470
C-H: O=S(=O)(OCCF)c1cc[c]cc1 + [H]; 473
C-H: O=S(=O)(OCCF)c1c[c]ccc1 + [H]; 474
C-H: O=S(=O)(OCCF)c1[c]cccc1 + [H]; 480